# Geometry (computed, gas phase, Å, at the energy minimum)

## CCO[C@@H]1C[C@@H]([N+](=O)[O-])SC[C@@]1(OC)B(O)O, C8H16BNO6S

Rotational constants (GHz): 0.531, 0.372, 0.264

33
CCO[C@@H]1C[C@@H]([N+](=O)[O-])SC[C@@]1(OC)B(O)O
H 2.373 -0.747 -1.872
H -2.451 1.493 0.109
H 0.147 2.323 -1.332
H 0.844 0.035 -2.276
C -0.293 -2.837 0.043
C -0.266 0.074 0.204
H -4.336 -0.106 0.332
H -1.280 -2.412 0.222
H -0.677 2.040 0.987
C 1.578 -0.111 -1.486
C -2.497 0.597 -0.516
O 2.278 3.972 0.101
C 0.187 1.468 0.648
O 0.137 4.323 0.148
C 0.909 -0.785 -0.287
H -2.913 -0.768 1.123
C 0.839 2.221 -0.499
H 2.736 -0.856 2.603
B 2.002 -1.136 0.838
O -1.191 0.158 -0.866
H -0.408 -3.807 -0.434
O 0.466 -2.038 -0.841
O 2.896 -2.129 0.583
H 0.216 -2.976 1.004
O 2.026 -0.522 2.049
C -3.327 -0.478 0.158
S 2.375 1.452 -1.050
H -0.727 -0.412 1.070
H -2.957 0.884 -1.460
H -3.389 -1.361 -0.476
H 0.888 1.382 1.475
N 1.120 3.626 -0.050
H 2.698 -2.565 -0.250

## CCO[C@@H]1C[C@@H]([N+](=O)[O-])SC[C@]1(OC)B(O)O, C8H16BNO6S

Rotational constants (GHz): 0.563, 0.340, 0.257

33
CCO[C@@H]1C[C@@H]([N+](=O)[O-])SC[C@]1(OC)B(O)O
H 1.621 1.696 0.391
H 2.092 -0.780 -0.512
O -0.289 -1.956 1.473
H -0.042 -3.851 0.218
C -0.230 0.985 1.235
H -2.127 -2.539 0.670
C 1.256 1.283 1.330
H -1.757 1.553 -1.595
C -0.200 2.017 -3.020
H -2.196 -1.183 1.819
H -0.562 0.518 2.163
H -1.856 -2.817 2.402
H -0.447 1.194 -3.689
H 0.878 2.163 -3.031
C 0.157 -1.341 0.258
C -1.691 -2.123 1.583
C -0.677 1.730 -1.617
B -0.073 -2.354 -0.979
O -0.121 -3.686 -0.725
H -1.588 -0.088 -0.027
H 2.123 -2.156 0.593
O -0.003 0.559 -1.158
O 2.094 2.143 3.347
H -0.456 2.571 -0.957
S 2.211 -0.164 1.816
H -0.102 -0.977 -2.284
O 0.971 3.463 2.040
N 1.467 2.384 2.333
O -0.171 -1.940 -2.261
C -0.504 0.038 0.070
H -0.775 1.918 1.100
H -0.675 2.920 -3.397
C 1.673 -1.180 0.410

## CCO[C@@H]1C[C@@]1(F)/C(=C/c1nnsn1)C(F)(F)OCC(=O)OC, C12H14F3N3O4S

Rotational constants (GHz): 0.375, 0.179, 0.153

37
CCO[C@@H]1C[C@@]1(F)/C(=C/c1nnsn1)C(F)(F)OCC(=O)OC
H -4.018 -1.770 1.864
H 1.818 -0.729 -2.283
O 0.011 1.785 -0.240
C -0.945 -0.657 -2.481
S 5.415 0.194 -0.320
N 4.375 1.054 0.635
H 1.565 4.938 0.890
F 1.829 -1.388 1.547
C 3.125 -0.237 -0.647
C 0.760 -1.115 -0.551
H 0.129 4.373 -0.011
H -2.809 -0.609 1.334
C -3.659 -1.204 1.005
H -2.438 -2.797 0.207
C -0.448 -1.489 -1.341
C -3.269 -2.161 -0.104
O -2.925 -1.497 -1.321
O -0.146 -0.328 1.573
H -4.110 -2.799 -0.370
C 1.859 -0.722 -1.201
H 1.485 0.741 2.300
H -0.457 0.282 -2.692
F -0.022 -2.438 1.179
N 4.290 -0.623 -1.138
C 1.113 4.106 0.364
C 0.457 1.929 0.868
H -1.776 0.106 -0.576
C 0.620 -1.280 0.947
H -4.454 -0.538 0.672
N 3.161 0.717 0.341
F -0.541 -2.846 -1.525
H -0.128 1.260 2.797
C 0.462 0.886 1.964
H 1.742 3.788 -0.464
H -1.322 -1.222 -3.321
O 1.010 3.051 1.328
C -1.760 -0.760 -1.225